# Computed conformers of C=Cc1nnc(O)cc1N(CCOc1ccncn1)[C@H]1CSCN1 (gas phase, atoms numbered as in the SMILES, hydrogens last, ±0.1 kcal/mol)

| conformer | shape | relative energy (kcal/mol) |
| --- | --- | --- |
| 1 | C1-C2-C3-N4 -21°; N5-C6-O7-H28 0°; C8-C9-N10-C11 114°; C9-N10-C11-C12 -73°; N10-C11-C12-O13 177° | 0.00 |
| 2 | C1-C2-C3-N4 21°; N5-C6-O7-H28 0°; C8-C9-N10-C11 -107°; C9-N10-C11-C12 -154°; N10-C11-C12-O13 -77° | 0.23 |
| 3 | C1-C2-C3-N4 -23°; N5-C6-O7-H28 -1°; C8-C9-N10-C11 -17°; C9-N10-C11-C12 -73°; N10-C11-C12-O13 178° | 1.04 |
| 4 | C1-C2-C3-N4 -23°; N5-C6-O7-H28 0°; C8-C9-N10-C11 114°; C9-N10-C11-C12 149°; N10-C11-C12-O13 163° | 1.41 |
| 5 | C1-C2-C3-N4 -30°; N5-C6-O7-H28 0°; C8-C9-N10-C11 -31°; C9-N10-C11-C12 -148°; N10-C11-C12-O13 -172° | 1.99 |